Distorted molecules, computed positions (Å), relaxed positions (Å), forces (kcal/mol/Å, ±0.2) and work on the way back, half of force times distance (kcal/mol). Atoms in the order of the SMILES, hydrogens last

c1ccc(CSCc2cccs2)cc1

C1: at (-1.126, 2.890, -1.559); relaxed (-1.126, 2.890, -1.559); force (0.3, 0.0, 0.0); work (0.0)
C2: at (-1.352, 1.541, -1.801); relaxed (-1.352, 1.541, -1.801); force (-0.6, 0.2, -0.2); work (0.0)
C3: at (-0.377, 0.601, -1.477); relaxed (-0.377, 0.601, -1.477); force (0.6, 0.0, 0.3); work (0.0)
C4: at (0.833, 0.999, -0.913); relaxed (0.833, 0.999, -0.913); force (-0.6, -0.1, -0.2); work (0.0)
C5: at (1.875, -0.027, -0.563); relaxed (1.875, -0.027, -0.563); force (0.4, 0.4, -0.1); work (0.0)
S6: at (2.381, 0.010, 1.176); relaxed (2.381, 0.010, 1.176); force (0.4, 0.0, -0.1); work (0.0)
C7: at (0.768, -0.253, 1.955); relaxed (0.768, -0.253, 1.955); force (6.4, -6.8, 2.6); work (0.0)
C8: at (0.094, -1.524, 1.561); relaxed (0.094, -1.524, 1.561); force (-6.9, -24.5, -4.8); work (0.0)
C9: at (-1.191, -1.674, 1.116); relaxed (-1.191, -1.674, 1.116); force (-12.5, -5.7, -4.8); work (0.0)
C10: at (-1.535, -3.031, 0.857); relaxed (-1.535, -3.031, 0.857); force (-31.4, 12.6, -9.0); work (0.0)
C11: at (-0.497, -3.882, 1.104); relaxed (-0.497, -3.882, 1.104); force (-142.1, -79.0, -54.9); work (0.0)
S12: at (0.730, -3.145, 1.579); relaxed (0.898, -3.044, 1.644); force (193.3, 103.9, 74.5); work (23.9)
C13: at (1.053, 2.357, -0.673); relaxed (1.053, 2.357, -0.673); force (-0.6, 0.0, -0.3); work (0.0)
C14: at (0.082, 3.296, -0.995); relaxed (0.082, 3.296, -0.995); force (0.1, 0.2, 0.0); work (0.0)
H15: at (-1.882, 3.622, -1.807); relaxed (-1.882, 3.622, -1.807); force (0.1, -0.1, 0.0); work (0.0)
H16: at (-2.286, 1.218, -2.239); relaxed (-2.286, 1.218, -2.239); force (0.3, 0.0, 0.2); work (0.0)
H17: at (-0.558, -0.450, -1.657); relaxed (-0.558, -0.450, -1.657); force (0.0, 0.0, 0.1); work (0.0)
H18: at (1.520, -1.027, -0.807); relaxed (1.520, -1.027, -0.807); force (-0.1, -0.2, -0.1); work (0.0)
H19: at (2.799, 0.147, -1.114); relaxed (2.799, 0.147, -1.114); force (0.0, -0.1, 0.0); work (0.0)
H20: at (0.111, 0.585, 1.717); relaxed (0.111, 0.585, 1.717); force (-0.8, -1.5, -0.5); work (0.0)
H21: at (0.973, -0.225, 3.026); relaxed (0.973, -0.225, 3.026); force (0.1, 0.4, -0.9); work (0.0)
H22: at (-1.861, -0.838, 0.979); relaxed (-1.861, -0.838, 0.979); force (-1.5, -0.6, -0.5); work (0.0)
H23: at (-2.500, -3.356, 0.500); relaxed (-2.500, -3.356, 0.500); force (-0.6, 1.5, 0.1); work (0.0)
H24: at (-0.472, -4.952, 0.989); relaxed (-0.472, -4.952, 0.989); force (-4.3, -0.6, -1.6); work (0.0)
H25: at (1.983, 2.671, -0.218); relaxed (1.983, 2.671, -0.218); force (0.3, 0.1, 0.2); work (0.0)
H26: at (0.264, 4.344, -0.804); relaxed (0.264, 4.344, -0.804); force (0.0, -0.3, -0.1); work (0.0)

Sum of the work: 23.9 kcal/mol. Energy above the relaxed shape: 20.2 kcal/mol

C=C(CO/C=C/CCO)C1CC1

C1: at (2.511, -1.813, 0.634); relaxed (2.511, -1.813, 0.634); force (0.1, -0.2, 0.1); work (0.0)
C2: at (1.310, -1.384, 1.026); relaxed (1.310, -1.384, 1.026); force (-0.5, 0.2, 0.3); work (0.0)
C3: at (0.757, -0.103, 0.481); relaxed (0.757, -0.103, 0.481); force (0.6, -0.2, 0.1); work (0.0)
O4: at (-0.486, -0.376, -0.153); relaxed (-0.486, -0.376, -0.153); force (-1.2, 0.6, 0.3); work (0.0)
C5: at (-1.133, 0.695, -0.668); relaxed (-1.133, 0.695, -0.668); force (-0.4, 0.2, -0.8); work (0.0)
C6: at (-0.750, 1.977, -0.652); relaxed (-0.750, 1.977, -0.652); force (4.4, 6.1, -8.5); work (0.0)
C7: at (-1.569, 3.054, -1.297); relaxed (-1.569, 3.054, -1.297); force (-9.8, 21.6, -16.5); work (0.0)
C8: at (-0.962, 3.689, -2.603); relaxed (-0.891, 3.594, -2.550); force (135.9, -168.2, 97.1); work (15.4)
O9: at (-0.760, 2.599, -3.549); relaxed (-0.760, 2.599, -3.549); force (-14.4, 25.2, -12.4); work (0.0)
C10: at (0.449, -2.081, 2.013); relaxed (0.449, -2.081, 2.013); force (0.7, 0.1, -0.5); work (0.0)
C11: at (-0.471, -3.180, 1.541); relaxed (-0.471, -3.180, 1.541); force (-0.7, 0.0, 0.8); work (0.0)
C12: at (0.701, -3.501, 2.423); relaxed (0.701, -3.501, 2.423); force (-0.2, -0.4, 0.2); work (0.0)
H13: at (3.073, -1.277, -0.118); relaxed (3.073, -1.277, -0.118); force (0.1, 0.0, 0.0); work (0.0)
H14: at (2.961, -2.701, 1.054); relaxed (2.961, -2.701, 1.054); force (0.0, 0.2, -0.1); work (0.0)
H15: at (1.449, 0.343, -0.238); relaxed (1.449, 0.343, -0.238); force (0.1, 0.2, 0.0); work (0.0)
H16: at (0.589, 0.615, 1.292); relaxed (0.589, 0.615, 1.292); force (0.1, 0.0, 0.0); work (0.0)
H17: at (-2.069, 0.393, -1.119); relaxed (-2.069, 0.393, -1.119); force (0.2, -0.1, -0.2); work (0.0)
H18: at (0.190, 2.271, -0.201); relaxed (0.190, 2.271, -0.201); force (-0.2, -0.4, 0.2); work (0.0)
H19: at (-2.551, 2.664, -1.573); relaxed (-2.551, 2.664, -1.573); force (-1.0, -1.1, 2.4); work (0.0)
H20: at (-1.726, 3.880, -0.600); relaxed (-1.726, 3.880, -0.600); force (-1.7, -1.4, 3.1); work (0.0)
H21: at (0.089, 4.009, -2.290); relaxed (0.089, 4.009, -2.290); force (-31.1, 6.9, -12.8); work (0.0)
H22: at (-1.485, 4.390, -2.992); relaxed (-1.485, 4.390, -2.992); force (-79.7, 101.1, -62.0); work (0.0)
H23: at (-0.393, 1.819, -3.123); relaxed (-0.393, 1.819, -3.123); force (-1.8, 9.3, 9.8); work (0.0)
H24: at (0.030, -1.432, 2.772); relaxed (0.030, -1.432, 2.772); force (-0.1, 0.2, 0.3); work (0.0)
H25: at (-0.399, -3.448, 0.499); relaxed (-0.399, -3.448, 0.499); force (0.0, -0.1, -0.4); work (0.0)
H26: at (-1.463, -3.224, 1.964); relaxed (-1.463, -3.224, 1.964); force (0.3, 0.1, -0.2); work (0.0)
H27: at (0.506, -3.762, 3.452); relaxed (0.506, -3.762, 3.452); force (0.0, 0.1, -0.3); work (0.0)
H28: at (1.532, -4.022, 1.975); relaxed (1.532, -4.022, 1.975); force (0.1, 0.0, 0.1); work (0.0)

Sum of the work: 15.4 kcal/mol. Energy above the relaxed shape: 14.2 kcal/mol

C=C[C@H](O/C=C\[SiH3])c1ccc(C(F)(F)F)cc1

C1: at (2.577, 1.968, 1.563); relaxed (2.579, 1.910, 1.533); force (91.9, -79.6, -118.4); work (4.2)
C2: at (2.326, 1.385, 0.318); relaxed (2.346, 1.383, 0.334); force (34.0, 29.5, 88.9); work (1.0)
C3: at (0.984, 1.313, -0.244); relaxed (1.004, 1.342, -0.334); force (-15.6, 27.8, -71.2); work (3.5)
O4: at (-0.005, 2.004, 0.580); relaxed (0.051, 1.942, 0.530); force (44.2, -44.6, -6.1); work (2.8)
C5: at (-1.195, 2.141, -0.028); relaxed (-1.161, 2.196, -0.035); force (21.1, 24.5, -11.6); work (1.1)
C6: at (-2.229, 2.402, 0.718); relaxed (-2.233, 2.401, 0.732); force (-65.2, 9.7, 9.3); work (0.2)
Si7: at (-2.217, 2.198, 2.518); relaxed (-2.147, 2.236, 2.576); force (36.4, 31.0, 40.5); work (3.0)
C8: at (0.675, -0.182, -0.634); relaxed (0.616, -0.082, -0.673); force (-6.4, 91.1, -20.4); work (5.1)
C9: at (0.848, -0.522, -1.981); relaxed (0.795, -0.575, -1.959); force (-31.0, -92.4, 62.0); work (4.0)
C10: at (0.488, -1.925, -2.185); relaxed (0.474, -1.896, -2.260); force (14.9, 39.7, -105.1); work (4.4)
C11: at (-0.082, -2.733, -1.243); relaxed (-0.036, -2.717, -1.267); force (29.9, 9.8, -16.1); work (1.0)
C12: at (-0.377, -4.162, -1.577); relaxed (-0.430, -4.131, -1.571); force (-59.3, -0.7, 27.4); work (1.6)
F13: at (-1.772, -4.328, -1.561); relaxed (-1.762, -4.263, -1.662); force (32.3, 3.2, -14.2); work (1.0)
F14: at (0.065, -4.591, -2.762); relaxed (0.084, -4.562, -2.727); force (-1.8, 2.9, 25.5); work (0.5)
F15: at (0.005, -4.953, -0.558); relaxed (-0.026, -4.974, -0.614); force (14.8, -3.5, -21.3); work (0.4)
C16: at (-0.234, -2.207, 0.037); relaxed (-0.229, -2.228, 0.025); force (-41.2, -94.1, 26.4); work (0.7)
C17: at (0.071, -0.957, 0.349); relaxed (0.100, -0.915, 0.321); force (29.1, 43.4, 0.3); work (1.3)
H18: at (1.844, 2.337, 2.089); relaxed (1.786, 2.363, 2.111); force (-84.6, 48.0, 63.8); work (3.8)
H19: at (3.605, 1.925, 1.954); relaxed (3.572, 1.893, 1.955); force (-16.6, 3.8, -3.9); work (0.2)
H20: at (3.153, 0.886, -0.197); relaxed (3.146, 0.925, -0.234); force (-12.1, 6.1, -1.5); work (0.2)
H21: at (1.027, 1.980, -1.260); relaxed (1.051, 1.919, -1.267); force (-5.3, -38.6, 43.5); work (1.0)
H22: at (-1.150, 2.330, -1.077); relaxed (-1.166, 2.241, -1.120); force (-0.3, -6.8, -18.6); work (0.7)
H23: at (-3.172, 2.761, 0.274); relaxed (-3.152, 2.652, 0.220); force (14.7, -9.1, -2.8); work (0.7)
H24: at (-3.532, 2.444, 3.127); relaxed (-3.500, 2.399, 3.140); force (-3.4, -2.3, -2.8); work (0.0)
H25: at (-1.677, 0.902, 2.924); relaxed (-1.633, 0.902, 2.951); force (-2.1, -8.4, 0.2); work (0.0)
H26: at (-1.215, 3.231, 3.216); relaxed (-1.259, 3.252, 3.176); force (-24.2, -21.6, -17.3); work (0.7)
H27: at (1.217, 0.087, -2.766); relaxed (1.185, 0.071, -2.735); force (6.1, 11.7, -7.7); work (-0.3)
H28: at (0.567, -2.266, -3.318); relaxed (0.616, -2.279, -3.260); force (-1.8, 8.1, 60.7); work (1.7)
H29: at (-0.642, -2.902, 0.800); relaxed (-0.628, -2.876, 0.792); force (5.0, 15.1, -10.9); work (0.3)
H30: at (-0.038, -0.523, 1.332); relaxed (-0.046, -0.526, 1.319); force (-3.4, -3.8, 1.6); work (0.0)

Sum of the work: 44.5 kcal/mol. Energy above the relaxed shape: 45.4 kcal/mol

C=C[C@H](OC/C=C\[SiH3])SC

C1: at (0.687, -2.106, -1.358); relaxed (0.702, -2.172, -1.300); force (13.5, -130.0, 96.2); work (7.2)
C2: at (0.628, -0.994, -1.993); relaxed (0.611, -1.086, -2.064); force (-13.8, -61.2, -119.0); work (7.2)
C3: at (0.493, 0.301, -1.542); relaxed (0.516, 0.318, -1.568); force (22.5, 88.3, 1.5); work (1.0)
O4: at (0.711, 0.331, -0.164); relaxed (0.618, 0.367, -0.166); force (-28.5, 16.5, -9.4); work (1.6)
C5: at (0.908, 1.642, 0.279); relaxed (0.912, 1.672, 0.293); force (36.6, 24.3, 27.2); work (0.6)
C6: at (0.904, 1.668, 1.829); relaxed (0.817, 1.774, 1.776); force (37.6, 203.3, -201.8); work (14.5)
C7: at (0.366, 0.892, 2.587); relaxed (0.422, 0.841, 2.649); force (-75.7, -181.3, 154.9); work (7.3)
Si8: at (-0.207, -0.950, 2.296); relaxed (-0.117, -0.917, 2.366); force (89.5, 1.7, 68.2); work (6.4)
S9: at (-1.061, 1.137, -2.213); relaxed (-1.001, 1.119, -2.201); force (40.3, 15.3, -0.3); work (1.1)
C10: at (-2.257, 0.147, -1.452); relaxed (-2.236, 0.049, -1.442); force (29.5, -82.7, 55.5); work (4.6)
H11: at (0.747, -3.240, -1.781); relaxed (0.759, -3.151, -1.750); force (-2.8, 74.8, 11.4); work (3.5)
H12: at (0.742, -2.132, -0.198); relaxed (0.733, -2.104, -0.224); force (-4.5, 3.7, -49.5); work (0.7)
H13: at (0.596, -1.149, -3.100); relaxed (0.582, -1.174, -3.143); force (0.8, 15.8, 17.9); work (-0.6)
H14: at (1.308, 0.886, -2.074); relaxed (1.314, 0.917, -2.023); force (-19.4, -1.4, 13.8); work (0.3)
H15: at (1.968, 1.936, 0.034); relaxed (1.923, 1.954, -0.028); force (-17.8, -2.0, -5.2); work (0.5)
H16: at (0.240, 2.478, -0.187); relaxed (0.215, 2.386, -0.159); force (15.6, -41.4, 19.7); work (2.0)
H17: at (0.933, 2.786, 1.986); relaxed (1.106, 2.755, 2.144); force (23.1, -25.6, 22.5); work (4.2)
H18: at (0.465, 1.136, 3.645); relaxed (0.426, 1.156, 3.690); force (-14.7, 0.8, 0.5); work (0.3)
H19: at (-1.270, -1.083, 1.459); relaxed (-1.258, -1.051, 1.442); force (-46.9, -7.4, -36.5); work (-0.1)
H20: at (1.049, -1.812, 1.884); relaxed (0.991, -1.773, 1.906); force (-29.9, 18.1, 4.2); work (1.3)
H21: at (-0.504, -1.518, 3.738); relaxed (-0.551, -1.429, 3.684); force (-0.6, 13.8, -31.0); work (1.5)
H22: at (-3.203, 0.454, -1.751); relaxed (-3.207, 0.449, -1.724); force (-38.4, 13.7, -11.1); work (-0.1)
H23: at (-2.177, 0.181, -0.283); relaxed (-2.136, 0.068, -0.360); force (-4.9, -2.3, -50.7); work (2.0)
H24: at (-2.095, -0.962, -1.812); relaxed (-2.142, -0.972, -1.804); force (-11.0, 45.3, 21.1); work (0.1)

Sum of the work: 67.1 kcal/mol. Energy above the relaxed shape: 67.0 kcal/mol